Acidities of NCc1cc(C(=O)O)cc(F)n1 (computed, gas phase, 298.15 K, machine-learned potential, ±0.5 kcal/mol):

ion formed,atom,deprotonation enthalpy (kcal/mol)
NCc1cc(C(=O)[O-])cc(F)n1,O,328.5
[NH-]Cc1cc(C(=O)O)cc(F)n1,N,378.6